## Bond lengths and angles (computed, isolated molecules, atoms numbered as in the SMILES, hydrogens last)

### O=C(O)C[C@@H](O)CCc1ccccc1

bond     length (Å)
O1=C2    1.208
C2-O3    1.344
C2-C4    1.501
C4-C5    1.522
C5-O6    1.418
C5-C7    1.515
C7-C8    1.531
C8-C9    1.504
C9:C10   1.394
C10:C11  1.391
C11:C12  1.390
C12:C13  1.391
C13:C14  1.390
C14:C9   1.396
O3-H15   0.966
C4-H16   1.090
C4-H17   1.093
C5-H18   1.096
O6-H19   0.963
C7-H20   1.093
C7-H21   1.093
C8-H22   1.089
C8-H23   1.091
C10-H24  1.082
C11-H25  1.081
C12-H26  1.081
C13-H27  1.081
C14-H28  1.083

angle        value (degrees)
O1-C2-O3     122.1
O1-C2-C4     125.5
O3-C2-C4     112.3
C2-C4-C5     112.4
C4-C5-O6     111.0
C4-C5-C7     110.8
O6-C5-C7     107.5
C5-C7-C8     113.0
C7-C8-C9     112.3
C8-C9-C10    120.9
C8-C9-C14    120.6
C10-C9-C14   118.5
C9-C10-C11   120.8
C10-C11-C12  120.2

### O=C(O)C[C@@H](O)C[N+](=O)[O-]

bond    length (Å)
O1=C2   1.210
C2-O3   1.336
C2-C4   1.503
C4-C5   1.525
C5-O6   1.407
C5-C7   1.532
C7-N8   1.487
N8=O9   1.224
N8-O10  1.221
O3-H11  0.966
C4-H12  1.089
C4-H13  1.091
C5-H14  1.089
O6-H15  0.965
C7-H16  1.084
C7-H17  1.085

angle      value (degrees)
O1-C2-O3   122.7
O1-C2-C4   124.9
O3-C2-C4   112.4
C2-C4-C5   112.8
C4-C5-O6   112.3
C4-C5-C7   113.3
O6-C5-C7   108.5
C5-C7-N8   109.3
C7-N8-O9   117.5
C7-N8-O10  117.2
O9-N8-O10  125.3

### O=CC[C@@H](O)CBr

bond    length (Å)
O1=C2   1.211
C2-C3   1.500
C3-C4   1.519
C4-O5   1.416
C4-C6   1.514
C6-Br7  1.940
C2-H8   1.103
C3-H9   1.093
C3-H10  1.095
C4-H11  1.094
O5-H12  0.963
C6-H13  1.084
C6-H14  1.086

angle      value (degrees)
O1-C2-C3   124.0
C2-C3-C4   112.6
C3-C4-O5   111.0
C3-C4-C6   112.9
O5-C4-C6   104.5
C4-C6-Br7  111.5

### O=CC[C@@H](O)C[N+](=O)[O-]

bond    length (Å)
O1=C2   1.208
C2-C3   1.501
C3-C4   1.517
C4-O5   1.413
C4-C6   1.515
C6-N7   1.499
N7=O8   1.216
N7-O9   1.226
C2-H10  1.103
C3-H11  1.094
C3-H12  1.092
C4-H13  1.092
O5-H14  0.962
C6-H15  1.086
C6-H16  1.088

angle     value (degrees)
O1-C2-C3  124.3
C2-C3-C4  114.8
C3-C4-O5  106.2
C3-C4-C6  110.4
O5-C4-C6  111.5
C4-C6-N7  112.4
C6-N7-O8  116.5
C6-N7-O9  118.5
O8-N7-O9  124.9

### O=S(=O)(O)OC[C@@H](O)CF

bond    length (Å)
O1=S2   1.419
S2=O3   1.406
S2-O4   1.558
S2-O5   1.589
O5-C6   1.437
C6-C7   1.511
C7-O8   1.427
C7-C9   1.510
C9-F10  1.391
O4-H11  0.983
C6-H12  1.088
C6-H13  1.087
C7-H14  1.094
O8-H15  0.962
C9-H16  1.087
C9-H17  1.089

angle      value (degrees)
O1-S2-O3   122.4
O1-S2-O4   109.8
O1-S2-O5   108.0
O3-S2-O4   106.9
O3-S2-O5   105.8
O4-S2-O5   102.0
S2-O5-C6   118.7
O5-C6-C7   112.1
C6-C7-O8   108.8
C6-C7-C9   112.7
O8-C7-C9   109.9
C7-C9-F10  107.3

### O=[N+]([O-])C[C@@H](O)CC(F)(F)F

bond    length (Å)
O1=N2   1.226
N2-O3   1.215
N2-C4   1.500
C4-C5   1.517
C5-O6   1.412
C5-C7   1.523
C7-C8   1.504
C8-F9   1.334
C8-F10  1.338
C8-F11  1.344
C4-H12  1.085
C4-H13  1.088
C5-H14  1.092
O6-H15  0.962
C7-H16  1.088
C7-H17  1.089

angle       value (degrees)
O1-N2-O3    125.0
O1-N2-C4    118.6
O3-N2-C4    116.4
N2-C4-C5    112.2
C4-C5-O6    111.0
C4-C5-C7    111.6
O6-C5-C7    105.0
C5-C7-C8    115.2
C7-C8-F9    110.8
C7-C8-F10   112.0
C7-C8-F11   112.5
F9-C8-F10   107.5
F9-C8-F11   106.9
F10-C8-F11  106.8